**Enthalpies of isomers (computed, gas phase, 298.15 K, ±0.3 kcal/mol)**

**C4H7NO3**

| isomer | enthalpy above the lowest of these (kcal/mol) |
| --- | --- |
| CO[C@@H]1O[C@H]1C(N)=O | 12.5 |
| N[C@@H]1O[C@H]1CC(=O)O | 0.0 |

**C11H15NO2S**

| isomer | enthalpy above the lowest of these (kcal/mol) |
| --- | --- |
| CO/C(CS)=N\Cc1ccc(OC)cc1 | 4.5 |
| CO/C(CS)=N/Cc1ccc(OC)cc1 | 0.0 |

**C13H22B2N2O7**

| isomer | enthalpy above the lowest of these (kcal/mol) |
| --- | --- |
| COC(=O)OB(O)[C@@H](C#N)[C@@](C)(CB(O)O)[C@@H]1CC[C@@H](/C=N/O)C1 | 0.8 |
| COC(=O)OB(O)[C@@H](C#N)[C@@](C)(CB(O)O)[C@@H]1CC[C@@H](/C=N\O)C1 | 3.4 |
| COC(=O)OB(O)[C@@H](C#N)[C@@](C)(CB(O)O)[C@@H]1CC[C@H](/C=N/O)C1 | 0.0 |
| COC(=O)OB(O)[C@@H](C#N)[C@@](C)(CB(O)O)[C@@H]1CC[C@H](/C=N\O)C1 | 1.2 |

**C7H14FN3**

| isomer | enthalpy above the lowest of these (kcal/mol) |
| --- | --- |
| F[C@@H]1CCN[C@@H]2CCN[C@@H]2N1 | 0.0 |
| NN[C@@H]1CN[C@@H](F)[C@H]2CC[C@H]21 | 30.3 |

**C11H22BNO2S**

| isomer | enthalpy above the lowest of these (kcal/mol) |
| --- | --- |
| CC[C@@H]1C[C@@H]2[C@@H](B(O)O)CCCC[C@@]2(N)S1 | 6.4 |
| CC[C@@H]1C[C@@H]2[C@H](B(O)O)CCCC[C@@]2(N)S1 | 5.4 |
| CC[C@@H]1C[C@@H]2[C@@H](B(O)O)CCCC[C@]2(N)S1 | 0.0 |
| CC[C@@H]1C[C@@H]2[C@H](B(O)O)CCCC[C@]2(N)S1 | 4.5 |

**C9H16F3N6OP**

| isomer | enthalpy above the lowest of these (kcal/mol) |
| --- | --- |
| C[P@@](CC(F)(F)F)c1nnnn1[C@@H](O)[C@@H]1CCN[C@H]1N | 0.2 |
| C[P@@](CC(F)(F)F)c1nnnn1[C@H](O)[C@@H]1CCN[C@H]1N | 0.0 |
| C[P@@](CC(F)(F)F)c1nnnn1[C@@H](O)[C@@H]1CCN[C@@H]1N | 2.9 |
| C[P@@](CC(F)(F)F)c1nnnn1[C@@H](O)[C@H]1CCN[C@@H]1N | 0.5 |